## Calculated conformers (isolated molecules, atoms numbered as in the SMILES, hydrogens last, from a machine-learned potential, ±0.1 kcal/mol)

### C1CC[C@H]2C[C@@H]2NC1

conformer: shape | ΔE (kcal/mol)
1: differs in other angles | 0.00
2: differs in other angles | 0.55
3: differs in other angles | 2.64

### C1CC[C@H]2C[C@@H]2SC1

1: differs in other angles | 0.00
2: differs in other angles | 1.59

### C1CC[C@H]2C[C@H]3C[C@@H](N[C@]45CCNC[C@@H]4CC5)C[C@H]3C[C@H]2CC1

1: C7-C8-N9-C10 -58°; C8-N9-C10-C11 -59° | 0.00
2: C7-C8-N9-C10 -142°; C8-N9-C10-C11 -74° | 0.11
3: C7-C8-N9-C10 -169°; C8-N9-C10-C11 -88° | 2.99
4: C7-C8-N9-C10 94°; C8-N9-C10-C11 -68° | 3.28
5: C7-C8-N9-C10 -86°; C8-N9-C10-C11 178° | 3.64

### C1CC[C@H]2C[C@@H]3CC[C@H]3CCC[C@H]2C1

1: C5 on C4 equatorial; C12 on C13 axial | 0.00
2: differs in other angles | 4.68
3: C5 on C4 equatorial; C12 on C13 axial | 6.13
4: differs in other angles | 6.39
5: differs in other angles | 7.64

### C1CC[C@H]2C[C@@H]3CC[C@H]3CCC[C@@H]2C1

1: C5 on C4 equatorial; C12 on C13 equatorial | 0.00
2: C5 on C4 equatorial; C12 on C13 equatorial | 0.27
3: C5 on C4 equatorial; C12 on C13 equatorial | 4.30
4: differs in other angles | 5.15
5: differs in other angles | 6.49

### C1CC[C@H]2C[C@H]3CCC[C@H]3[C@H]2CC1

1: differs in other angles | 0.00
2: differs in other angles | 1.94
3: differs in other angles | 3.02
4: differs in other angles | 5.31